**Reaction thermochemistry (calculated, gas phase, 298.15 K, ±0.7 kcal/mol)**

reaction,type,reaction enthalpy (kcal/mol)
OCNNc1cccnn1 + chlorine (ClCl) -> OCNNc1nnccc1Cl + hydrogen chloride (Cl),chlorination of the aromatic ring,-27.3
OCNNc1cccnn1 + nitric acid (O[N+](=O)[O-]) -> O=[N+]([O-])c1ccc(NNCO)nn1 + water (O),nitration of the aromatic ring with nitric acid,-27.1
COc1ccc([N+](=O)[O-])s1 + nitric acid (O[N+](=O)[O-]) -> COc1cc([N+](=O)[O-])c([N+](=O)[O-])s1 + water (O),nitration of the aromatic ring with nitric acid,-17.8
COc1ccc([N+](=O)[O-])s1 + 3 hydrogen ([H][H]) -> COc1ccc(N)s1 + 2 water (O),reduction of the nitro group with hydrogen,-106.4
CCNC(=O)C(CN)SC + methane (C) -> CCNC(=O)C(C)SC + methylamine (CN),exchange of groups with methane,5.6
CCNC(=O)C(CN)SC + chlorine (ClCl) -> CSC(CN)C(=O)NCCCl + hydrogen chloride (Cl),chlorination of a saturated carbon,-29.4
CC#CCC(O)=NC + methane (C) -> C#CCC(O)=NC + ethane (CC),exchange of groups with methane,7.4
CC#CCC(O)=NC + hydrogen ([H][H]) -> CC#CCC(O)NC,hydrogenation of the C=N bond,-15.9
O=CCOC(=O)C(O)[N+](=O)[O-] + methane (C) -> acetaldehyde (CC=O) + COC(=O)C(O)[N+](=O)[O-],exchange of groups with methane,1.0
O=CCOC(=O)C(O)[N+](=O)[O-] + methane (C) -> CC(O)[N+](=O)[O-] + O=CCOC=O,exchange of groups with methane,1.0
FC(F)CC=CS + hydrogen bromide (Br) -> FC(F)CC(Br)CS,addition of hydrogen bromide to the C=C bond,-16.4
FC(F)CC=CS + chlorine (ClCl) -> FC(F)C(Cl)C=CS + hydrogen chloride (Cl),chlorination of a saturated carbon,-26.2
COC(=O)C(CO)CO + water (O) -> methanol (CO) + O=C(O)C(CO)CO,hydrolysis of the C(=O)-O bond,5.3
COC(=O)C(CO)CO + methane (C) -> methyl acetate (COC(C)=O) + OCCCO,exchange of groups with methane,6.0
CSC1C(=O)OCC1CO -> C=C1COC(=O)C1SC + water (O),loss of water,9.3
CSC1C(=O)OCC1CO + hydrogen peroxide (OO) -> CS(=O)C1C(=O)OCC1CO + water (O),oxidation of the sulfur atom with hydrogen peroxide,-54.6
N#Cn1nnc(Cl)n1 + water (O) -> NC(=O)n1nnc(Cl)n1,addition of water to the C≡N bond,-40.6
N#Cc1ccc(CC(=O)SCO)cc1 + methane (C) -> hydrogen cyanide (C#N) + Cc1ccc(CC(=O)SCO)cc1,exchange of groups with methane,8.6
N#Cc1ccc(CC(=O)SCO)cc1 + nitric acid (O[N+](=O)[O-]) -> N#Cc1ccc(CC(=O)SCO)c([N+](=O)[O-])c1 + water (O),nitration of the aromatic ring with nitric acid,-26.1
CC(C)(C)c1cccc(CO)n1 + nitric acid (O[N+](=O)[O-]) -> CC(C)(C)c1cc([N+](=O)[O-])cc(CO)n1 + water (O),nitration of the aromatic ring with nitric acid,-28.4
N#Cc1[nH]nc2nccnc12 + chlorine (ClCl) -> N#Cc1[nH]nc2ncc(Cl)nc12 + hydrogen chloride (Cl),chlorination of the aromatic ring,-29.7
N#Cc1[nH]nc2nccnc12 + water (O) -> NC(=O)c1[nH]nc2nccnc12,addition of water to the C≡N bond,-27.9